Geometry (calculated, gas phase, Å, at the energy minimum)

44
C14H23ClN4S2
H -0.1764 2.3818 1.3940
H 0.6725 -1.3758 0.6170
C 1.4717 -1.2427 -0.1135
N -0.2849 -0.0208 -1.3864
N 0.5462 -2.7606 -1.8342
C -4.1860 -1.6915 3.9929
H 2.1562 1.0526 -3.9718
H 0.5635 -3.7175 -2.1600
C -1.9062 -0.5223 1.2928
H 1.6995 -3.3592 -0.2081
C -1.1614 0.8877 -0.6675
S -2.7209 -2.3385 3.1569
H -4.7920 -1.1134 3.3004
C 1.6621 -2.5270 -0.9112
H 2.3898 -1.0413 0.4379
N -2.4741 0.7381 -1.2699
H -0.6598 -0.9635 -1.3656
C -0.6990 1.1997 3.1016
C -1.2621 0.6219 0.8237
H -2.3842 -1.1924 0.5907
H 0.6141 1.3233 -3.1347
S 3.6337 0.1678 -1.8118
H -0.7338 1.8937 -0.7876
H 2.6272 -2.4960 -1.4249
H -3.9081 -1.0896 4.8536
H 0.6784 -2.1743 -2.6512
H -4.7493 -2.5599 4.3274
C 2.3203 2.4482 -2.3230
C 1.1039 -0.0179 -0.9582
H -3.1401 1.3660 -0.8408
N 1.9589 0.0459 -2.1730
H 2.4550 3.2620 -3.0338
H 3.7843 2.3395 -0.6978
H -2.4177 0.9502 -2.2575
C -1.3231 0.0448 3.5497
Cl -1.2969 -0.2877 5.2463
C 3.6625 2.0020 -1.7238
C -1.9496 -0.8318 2.6514
H 1.2633 0.8785 -0.3433
C -0.6698 1.4820 1.7400
C 1.6884 1.2240 -3.0030
H 4.5126 2.3422 -2.3102
H 1.6652 2.8101 -1.5308
H -0.2340 1.8615 3.8173
SMILES: CSc1cc([C@H](N)N[C@@H](CCN)N2CCCS2)ccc1Cl